Tautomers, computed (gas phase, 298.15 K, ±1.5 to 4 kJ/mol):

tautomer A,tautomer B,ΔH (A to B) (kJ/mol),ΔG (A to B) (kJ/mol)
N=C(O)c1nncc2n[nH]nc12,NC(=O)c1nncc2nn[nH]c12,-80,-81
N=C(O)C1N=NC=C2N=NN=C21,NC(=O)c1nncc2nn[nH]c12,-287,-283
NC(=O)C1N=NC=C2N=NN=C21,NC(=O)c1nncc2nn[nH]c12,-232,-228
N=C(O)c1n[nH]cc2nnnc1-2,NC(=O)c1nncc2nn[nH]c12,-109,-110
N=C(O)c1nnco1,NC(=O)c1nnco1,-55,-57
N=C(O)c1nncs1,NC(=O)c1nncs1,-58,-60
N=C(O)c1nnnc2c(Sc3ccccc3)cccc12,NC(=O)c1nnnc2c(Sc3ccccc3)cccc12,-57,-59
N=C(O)c1nnno1,NC(=O)c1nnno1,-53,-55
N=C(O)c1nnon1,NC(=O)c1nnon1,-48,-49